Calculated acidities (isolated molecules, 298.15 K, from a machine-learned potential, ±0.5 kcal/mol)

COCc1ccn[nH]1:

ion formed: atom; deprotonation enthalpy (kcal/mol)
- COCc1ccn[n-]1: N; 349.9

CNC(=O)c1cccc(-c2ccccc2)c1:

- C[N-]C(=O)c1cccc(-c2ccccc2)c1: N; 351.8

Nc1c(OC(F)(F)F)nnn1C#Cc1cccc2ncncc12:

- [NH-]c1c(OC(F)(F)F)nnn1C#Cc1cccc2ncncc12: N; 331.0

COC(=O)c1cc(S)cc(O)n1:

- COC(=O)c1cc([S-])cc(O)n1: S; 327.8
- COC(=O)c1cc(S)cc([O-])n1: O; 338.9

CC(=O)OC(C)CC(C)(C)C:

- [CH2-]C(=O)OC(C)CC(C)(C)C: C; 369.2

CS(=O)(=O)c1ccc(F)nc1:

- [CH2-]S(=O)(=O)c1ccc(F)nc1: C; 355.9